Calculated dissociation curves (gas phase, molecules kept rigid in the shapes that they have in contact, zero with the same shapes far apart, machine-learned potential, ±0.004 eV)

OC[C@@H]1C[N@@]1Cl and tetrahydrofuran, C1CCOC1, Cl···C

distance (Å)	energy (eV)
3.49	-0.125
3.69	-0.222
3.89	-0.244
4.09	-0.232
4.29	-0.205
4.59	-0.160
4.89	-0.121
5.39	-0.075
5.89	-0.047
6.89	-0.021
7.89	-0.011
9.89	-0.004

OCCCC=S and dimethylamine, CNC, H···N

distance (Å)	energy (eV)
1.45	-0.165
1.65	-0.414
1.85	-0.468
2.05	-0.439
2.25	-0.381
2.55	-0.288
2.85	-0.210
3.35	-0.123
3.85	-0.074
4.85	-0.030
5.85	-0.013
7.85	-0.004

OCC1=CCC1 and acetic acid, CC(=O)O, O···H

distance (Å)	energy (eV)
1.35	-0.188
1.55	-0.472
1.75	-0.532
1.95	-0.500
2.15	-0.436
2.45	-0.333
2.75	-0.246
3.25	-0.147
3.75	-0.088
4.75	-0.035
5.75	-0.015
7.75	-0.004

ethylene, C=C and fluorobenzene, Fc1ccccc1, C···C

distance (Å)	energy (eV)
3.22	-0.036
3.42	-0.092
3.62	-0.105
3.82	-0.098
4.02	-0.085
4.32	-0.064
4.62	-0.046
5.12	-0.027
5.62	-0.016
6.62	-0.006
7.62	-0.003
9.62	-0.001

acetamide, CC(N)=O and nitromethane, C[N+](=O)[O-], C···O

distance (Å)	energy (eV)
2.69	-0.174
2.89	-0.304
3.09	-0.333
3.29	-0.316
3.49	-0.281
3.79	-0.224
4.09	-0.174
4.59	-0.116
5.09	-0.079
6.09	-0.042
7.09	-0.025
9.09	-0.011

N[C@@H](O)CCF and bromomethane, CBr, N···Br

distance (Å)	energy (eV)
3.28	-0.070
3.48	-0.158
3.68	-0.177
3.88	-0.166
4.08	-0.145
4.38	-0.111
4.68	-0.083
5.18	-0.051
5.68	-0.032
6.68	-0.014
7.68	-0.007
9.68	-0.003